## Bond dissociation enthalpy by substituent (calculated, isolated molecules, 298.15 K, ±2 kJ/mol)

substituent: molecule | product | bond dissociation enthalpy (kJ/mol)
H: ethylbenzene (CCc1ccccc1) | C[CH]c1ccccc1 + [H] | 366
methyl: CCCc1ccccc1 | CC[CH]c1ccccc1 + [H] | 368
acetyl: CC(=O)CCc1ccccc1 | CC(=O)C[CH]c1ccccc1 + [H] | 370
formyl: O=CCCc1ccccc1 | O=CC[CH]c1ccccc1 + [H] | 370
phenoxy: c1ccc(CCOc2ccccc2)cc1 | [CH](COc1ccccc1)c1ccccc1 + [H] | 375

formyl: O=Cc1cccc(C(=O)CO)c1 | O=Cc1cccc(C(=O)[CH]O)c1 + [H] | 335
carboxy: O=C(O)c1cccc(C(=O)CO)c1 | O=C(O)c1cccc(C(=O)[CH]O)c1 + [H] | 335
chloro: O=C(CO)c1cccc(Cl)c1 | O=C([CH]O)c1cccc(Cl)c1 + [H] | 336
H: O=C(CO)c1ccccc1 | O=C([CH]O)c1ccccc1 + [H] | 337
ethyl: CCc1cccc(C(=O)CO)c1 | CCc1cccc(C(=O)[CH]O)c1 + [H] | 338

methyl: CCCCCCc1ccccc1 | [CH2]CCC + [CH2]Cc1ccccc1 | 374
formyl: O=CCCCCCc1ccccc1 | [CH2]CCC=O + [CH2]Cc1ccccc1 | 376
ethynyl: C#CCCCCCc1ccccc1 | C#CCC[CH2] + [CH2]Cc1ccccc1 | 376
acetamido: CC(=O)NCCCCCc1ccccc1 | [CH2]CCNC(C)=O + [CH2]Cc1ccccc1 | 378
cyano: N#CCCCCCc1ccccc1 | [CH2]CCC#N + [CH2]Cc1ccccc1 | 378